Calculated bonds broken and formed (gas phase, 298.15 K, bond dissociation enthalpies in kJ/mol, machine-learned potential, ±2 kJ/mol):

C[SiH2]OCBr + hydrogen chloride (Cl) -> C[SiH2]OC(Cl)Br + hydrogen ([H][H]); broken C-H in C[SiH2]OCBr 402, Cl-H in hydrogen chloride (Cl) 431; formed C-Cl in C[SiH2]OC(Cl)Br 330, H-H in hydrogen ([H][H]) 435; ΔH 833 - 765 = 68 kJ/mol

CCCC=CC(=O)COC(C)=O + hydrogen chloride (Cl) -> CC(=O)OCC(=O)C=CCCCCl + hydrogen ([H][H]); broken C-H in CCCC=CC(=O)COC(C)=O 425, Cl-H in hydrogen chloride (Cl) 431; formed C-Cl in CC(=O)OCC(=O)C=CCCCCl 355, H-H in hydrogen ([H][H]) 435; ΔH 856 - 790 = 66 kJ/mol